Calculated geometry and vibrations (isolated molecules, Å, at the energy minimum)

CC(=O)CC(=S)OCc1ccc(F)cc1, C11H11FO2S:

Harmonic vibrations (cm^-1): 19, 27, 46, 49, 69, 114, 149, 156, 218, 260, 316, 350, 359, 396, 421, 425, 472, 493, 512, 549, 609, 632, 644, 720, 772, 781, 798, 833, 849, 865, 873, 957, 979, 981, 1004, 1019, 1035, 1064, 1116, 1155, 1178, 1214, 1240, 1246, 1268, 1269, 1293, 1322, 1331, 1350, 1399, 1413, 1452, 1459, 1468, 1483, 1497, 1555, 1645, 1660, 1779, 3039, 3077, 3085, 3110, 3142, 3146, 3165, 3184, 3198, 3218, 3219
Zero-point energy: 521.5 kJ/mol
Entropy at 298.15 K (vibrations below 60 cm^-1 counted as 60): 510.2 J/(mol K)
Rotational constants (GHz): 0.790, 0.346, 0.294

26
C11H11FO2S
C -0.671 -2.392 0.137
C 0.324 -2.715 -0.943
O 0.010 -3.235 -1.987
C 1.789 -2.378 -0.657
C 1.942 -1.003 -0.077
S 2.371 -0.686 1.463
O 1.635 -0.107 -1.015
C 1.530 1.288 -0.651
C 0.168 1.573 -0.092
C 0.002 1.971 1.231
C -1.267 2.215 1.746
C -2.358 2.040 0.916
F -3.586 2.263 1.407
C -2.232 1.642 -0.404
C -0.957 1.413 -0.903
H -1.627 -2.849 -0.101
H -0.309 -2.734 1.106
H -0.792 -1.309 0.207
H 2.331 -2.451 -1.599
H 2.178 -3.106 0.052
H 2.315 1.534 0.060
H 1.696 1.810 -1.589
H 0.870 2.078 1.868
H -1.415 2.521 2.771
H -3.113 1.521 -1.015
H -0.835 1.097 -1.931

CC(=O)CCC(=S)OCC#N, C7H9NO2S:

Harmonic vibrations (cm^-1): 18, 44, 56, 80, 85, 136, 220, 238, 267, 284, 322, 353, 438, 468, 503, 535, 609, 645, 690, 767, 847, 927, 939, 987, 1022, 1025, 1040, 1100, 1185, 1204, 1216, 1261, 1285, 1327, 1378, 1392, 1408, 1419, 1451, 1455, 1473, 1475, 1486, 1778, 2301, 3040, 3044, 3054, 3087, 3099, 3112, 3114, 3154, 3166
Zero-point energy: 400.8 kJ/mol
Entropy at 298.15 K (vibrations below 60 cm^-1 counted as 60): 463.4 J/(mol K)
Rotational constants (GHz): 2.321, 0.483, 0.460

20
C7H9NO2S
C 2.706 -1.905 -0.618
C 1.229 -1.681 -0.450
O 0.438 -1.865 -1.348
C 0.773 -1.218 0.920
C -0.612 -0.612 0.889
C -0.695 0.682 0.130
S 0.551 1.620 -0.322
O -1.991 0.965 -0.094
C -2.303 2.186 -0.753
C -2.180 3.331 0.158
N -2.131 4.230 0.881
H 2.908 -2.382 -1.572
H 3.208 -0.938 -0.576
H 3.097 -2.511 0.199
H 0.776 -2.096 1.573
H 1.505 -0.520 1.326
H -1.323 -1.302 0.435
H -0.964 -0.406 1.902
H -1.654 2.335 -1.613
H -3.337 2.086 -1.067

CC(=O)CCC(=S)OCC(C)(C)C, C10H18O2S:

Harmonic vibrations (cm^-1): 15, 38, 50, 63, 77, 105, 147, 177, 216, 224, 229, 253, 266, 268, 298, 337, 354, 395, 413, 458, 472, 502, 517, 567, 619, 726, 767, 788, 846, 939, 944, 946, 957, 958, 966, 986, 1018, 1030, 1063, 1083, 1098, 1192, 1211, 1235, 1240, 1257, 1260, 1296, 1323, 1330, 1374, 1387, 1400, 1404, 1406, 1417, 1436, 1453, 1456, 1474, 1485, 1486, 1492, 1495, 1498, 1513, 1514, 1529, 1778, 3027, 3030, 3034, 3036, 3041, 3042, 3053, 3095, 3098, 3102, 3105, 3106, 3110, 3111, 3112, 3120, 3123, 3163
Zero-point energy: 700.0 kJ/mol
Entropy at 298.15 K (vibrations below 60 cm^-1 counted as 60): 530.9 J/(mol K)
Rotational constants (GHz): 1.511, 0.304, 0.292

31
C10H18O2S
C 3.866 1.582 2.916
C 2.576 0.838 2.716
O 1.509 1.275 3.088
C 2.679 -0.518 2.041
C 1.389 -0.921 1.362
C 1.046 -0.097 0.148
S 2.025 1.000 -0.564
O -0.174 -0.414 -0.263
C -0.707 0.249 -1.420
C -2.132 -0.232 -1.639
C -2.654 0.486 -2.881
C -2.996 0.127 -0.433
C -2.152 -1.741 -1.870
H 4.217 1.920 1.940
H 3.712 2.436 3.568
H 4.630 0.922 3.326
H 3.513 -0.514 1.341
H 2.921 -1.239 2.827
H 1.430 -1.964 1.040
H 0.554 -0.831 2.057
H -0.069 0.019 -2.275
H -0.671 1.326 -1.248
H -2.647 1.568 -2.743
H -2.049 0.249 -3.757
H -3.680 0.180 -3.088
H -4.027 -0.184 -0.604
H -2.635 -0.364 0.469
H -2.991 1.204 -0.260
H -3.172 -2.079 -2.052
H -1.547 -2.010 -2.737
H -1.765 -2.275 -1.003

CC(=O)CCC(=S)OCCl, C6H9ClO2S:

Harmonic vibrations (cm^-1): 22, 46, 59, 87, 92, 142, 223, 263, 302, 316, 377, 469, 496, 502, 576, 619, 686, 760, 766, 847, 940, 986, 1004, 1025, 1040, 1101, 1170, 1198, 1214, 1260, 1275, 1321, 1374, 1380, 1394, 1415, 1450, 1456, 1474, 1484, 1486, 1778, 3039, 3042, 3054, 3099, 3110, 3112, 3114, 3165, 3202
Zero-point energy: 381.7 kJ/mol
Entropy at 298.15 K (vibrations below 60 cm^-1 counted as 60): 452.4 J/(mol K)
Rotational constants (GHz): 2.445, 0.447, 0.426

19
C6H9ClO2S
C -0.843 2.319 1.956
C -0.085 1.753 0.789
O 1.125 1.756 0.736
C -0.921 1.186 -0.345
C -0.140 0.212 -1.198
C 0.218 -1.068 -0.497
S -0.363 -1.578 0.932
O 1.097 -1.742 -1.266
C 1.533 -3.008 -0.847
Cl 0.378 -4.272 -1.316
H -1.624 2.997 1.613
H -0.165 2.833 2.630
H -1.333 1.497 2.480
H -1.242 2.034 -0.956
H -1.821 0.727 0.061
H -0.706 -0.066 -2.090
H 0.792 0.665 -1.538
H 2.458 -3.197 -1.375
H 1.641 -3.046 0.231